**Vibrations of C=C(/C=C/P(C)C)P(C)C, C8H16P2, calculated (isolated molecules, harmonic)**

Frequencies (harmonic, cm-1): 30, 51, 76, 86, 156, 178, 189, 198, 202, 222, 233, 249, 269, 278, 297, 302, 410, 477, 536, 623, 687, 690, 699, 722, 732, 811, 823, 830, 848, 887, 894, 923, 924, 930, 967, 968, 986, 1004, 1214, 1272, 1313, 1314, 1322, 1327, 1331, 1435, 1466, 1467, 1467, 1472, 1476, 1478, 1482, 1485, 1614, 1649, 3023, 3026, 3028, 3032, 3097, 3111, 3113, 3116, 3120, 3126, 3127, 3128, 3130, 3134, 3137, 3236
Zero-point energy: 5.930 eV
Entropy at 298.15 K (vibrations below 60 cm^-1 counted as 60): 496.1 J/(mol K)
Rotational constants (GHz): 1.846, 0.433, 0.399